## Acidities, computed (isolated molecules, 298.15 K, from a machine-learned potential, ±0.5 kcal/mol)

### N#Cc1nc2ccccc2[nH]1

| ion formed | atom | deprotonation enthalpy (kcal/mol) |
| --- | --- | --- |
| N#Cc1nc2ccccc2[n-]1 | N | 324.4 |

### CC(=O)NC1CCN(C(C)=O)CC1

| ion formed | atom | deprotonation enthalpy (kcal/mol) |
| --- | --- | --- |
| CC(=O)[N-]C1CCN(C(C)=O)CC1 | N | 349.8 |
| [CH2-]C(=O)NC1CCN(C(C)=O)CC1 | C | 369.1 |
| [CH2-]C(=O)N1CCC(NC(C)=O)CC1 | C | 369.7 |